Bond dissociation enthalpies of O=[N+]([O-])CC(O)CC1CC1, computed (gas phase, 298.15 K, machine-learned potential, ±0.5 kcal/mol)

bond: radicals formed | bond dissociation enthalpy (kcal/mol)
- C-C: [CH2][N+](=O)[O-] + O[CH]CC1CC1 | 88.1
- C-O: O=[N+]([O-])C[CH]CC1CC1 + hydroxyl radical, [OH] | 96.2
- C-C: O=[N+]([O-])C[CH]O + [CH2]C1CC1 | 83.4
- C-C: [CH2]C(O)C[N+](=O)[O-] + [CH]1CC1 | 99.8
- C-H: O=[N+]([O-])[CH]C(O)CC1CC1 + hydrogen atom, [H] | 98.6
- C-H: O=[N+]([O-])C[C](O)CC1CC1 + hydrogen atom, [H] | 93.6
- O-H: [O]C(CC1CC1)C[N+](=O)[O-] + hydrogen atom, [H] | 108.0
- C-H: O=[N+]([O-])CC(O)[CH]C1CC1 + hydrogen atom, [H] | 98.3
- C-H: O=[N+]([O-])CC(O)C[C]1CC1 + hydrogen atom, [H] | 106.3
- C-H: O=[N+]([O-])CC(O)CC1[CH]C1 + hydrogen atom, [H] | 109.1
- C-N: O=[N+][O-] + [CH2]C(O)CC1CC1 | 63.4